Computed isomers (isolated molecules, 298.15 K, ±0.2 kcal/mol)

C15H17N5O3S:

isomer: relative enthalpy (kcal/mol)
CS/C(=C\NO)c1nccc2c(/C(C)=N/O)nc(NC(C)=O)cc12: 0.0
CS/C(=C/NO)c1nccc2c(/C(C)=N/O)nc(NC(C)=O)cc12: 0.7
CS/C(=C\NO)c1nccc2c(/C(C)=N\O)nc(NC(C)=O)cc12: 1.2
CS/C(=C/NO)c1nccc2c(/C(C)=N\O)nc(NC(C)=O)cc12: 1.9

C8H11FO3:

COC(=O)[C@@H]1CCC(=O)[C@@H](F)C1: 0.0
COC(=O)[C@@H]1CCC(=O)[C@H](F)C1: 0.2

C12H12ClNO:

O=C1N[C@@H](c2ccc(Cl)cc2)[C@@H]1C1CC1: 0.0
O=C1N[C@@H](c2ccc(Cl)cc2)[C@H]1C1CC1: 0.4